# Reaction energies, calculated (isolated molecules, 298.15 K, from a machine-learned potential, ±2 kJ/mol)

{"reaction": "C=CCC(=CO)C1CC1 + water, O ⇌ CC(O)CC(=CO)C1CC1", "type": "addition of water to the C=C bond", "delta_h_kj_per_mol": -58, "delta_g_kj_per_mol": -10}
{"reaction": "CC(=CS)C1CC1 + hydrogen chloride, Cl ⇌ CC(Cl)(CS)C1CC1", "type": "addition of hydrogen chloride to the C=C bond", "delta_h_kj_per_mol": -63, "delta_g_kj_per_mol": -12}
{"reaction": "CCC(=CBr)C1CC1 + hydrogen chloride, Cl ⇌ CCC(C(Cl)Br)C1CC1", "type": "addition of hydrogen chloride to the C=C bond", "delta_h_kj_per_mol": -49, "delta_g_kj_per_mol": -3}
{"reaction": "CCC=C(C)C1CC1 + 1,3-butadiene, C=CC=C ⇌ CCC1CC=CCC1(C)C1CC1", "type": "Diels-Alder reaction with 1,3-butadiene", "delta_h_kj_per_mol": -155, "delta_g_kj_per_mol": -87}
{"reaction": "CCC=C(N)C1CC1 + hydrogen bromide, Br ⇌ CCCC(N)(Br)C1CC1", "type": "addition of hydrogen bromide to the C=C bond", "delta_h_kj_per_mol": -73, "delta_g_kj_per_mol": -26}
{"reaction": "CS(=O)C=C(N)C1CC1 + hydrogen chloride, Cl ⇌ CS(=O)CC(N)(Cl)C1CC1", "type": "addition of hydrogen chloride to the C=C bond", "delta_h_kj_per_mol": -38, "delta_g_kj_per_mol": 9}
{"reaction": "N#CCC(=CO)C1CC1 + hydrogen, [H][H] ⇌ CC(C)C(=CO)CC#N", "type": "opening of the three-membered ring with hydrogen", "delta_h_kj_per_mol": -147, "delta_g_kj_per_mol": -116}
{"reaction": "NC=C(CO)C1CC1 + hydrogen chloride, Cl ⇌ NCC(Cl)(CO)C1CC1", "type": "addition of hydrogen chloride to the C=C bond", "delta_h_kj_per_mol": -50, "delta_g_kj_per_mol": -2}
{"reaction": "O=C(O)C(=CF)C1CC1 ⇌ FC=CC1CC1 + carbon dioxide, O=C=O", "type": "loss of carbon dioxide", "delta_h_kj_per_mol": -23, "delta_g_kj_per_mol": -70}
{"reaction": "OC=C(CO)C1CC1 + methane, C ⇌ methylcyclopropane, CC1CC1 + OC=CCO", "type": "exchange of groups with methane", "delta_h_kj_per_mol": 20, "delta_g_kj_per_mol": 12}
{"reaction": "OCC(=CF)C1CC1 + bromine, BrBr ⇌ OCC(Br)(C(F)Br)C1CC1", "type": "addition of bromine to the C=C bond", "delta_h_kj_per_mol": -120, "delta_g_kj_per_mol": -67}
{"reaction": "OCC=C(F)C1CC1 + hydrogen, [H][H] ⇌ OCCC(F)C1CC1", "type": "hydrogenation of the C=C bond", "delta_h_kj_per_mol": -124, "delta_g_kj_per_mol": -87}